Reaction energies, computed (isolated molecules, 298.15 K, ±0.03 eV)

reaction	ΔH (eV)	Gibbs energy of reaction (eV)
C=CC(CC)OC#N + ClCl (chlorine) → C=CC(CCCl)OC#N + Cl (hydrogen chloride)	-1.219	-1.196